Bonds broken and formed, calculated (isolated molecules, 298.15 K, bond dissociation enthalpies in kcal/mol, from a machine-learned potential, ±0.6 kcal/mol)

CC(C)(C)c1cncc(C(N)=O)c1 + OO -> NC(=O)c1cncc(O)c1 + CC(C)(C)O
Broken: C-C in CC(C)(C)c1cncc(C(N)=O)c1 99.8, O-O in OO 50.1
Formed: C-O in NC(=O)c1cncc(O)c1 111.6, C-O in CC(C)(C)O 96.1
ΔH = 149.9 - 207.7 = -57.8 kcal/mol